**(KF)24 clusters by shape (machine-learned potential, ±1.7 kJ/mol), computed**

shape                         neighbours per atom  length × width × height (Å)  energy above the lowest of the shapes tried (kJ/mol)
block of 3 × 4 × 4 atoms      4.3                  7.9 × 7.9 × 5.3              0
stack of 4 rings of 12 atoms  3.5                  9.6 × 9.6 × 7.6              395
stack of 6 rings of 8 atoms   3.7                  12.7 × 6.2 × 6.2             266
stack of 8 rings of 6 atoms   3.8                  17.8 × 5.2 × 4.5             217
block of 2 × 4 × 6 atoms      4.2                  12.9 × 7.8 × 2.7             77

Lowest (Å):
48
K24F24
K       0.148      0.190      0.186
F       0.074      0.122      2.657
K       0.050      0.078      5.250
F       0.163      0.228      7.714
F       0.073      2.661      0.123
K      -0.008      2.703      2.705
F       0.034      2.669      5.282
K       0.055      2.692      7.875
K       0.045      5.254      0.082
F       0.025      5.280      2.676
K      -0.006      5.246      5.254
F       0.078      5.285      7.836
F       0.157      7.717      0.244
K       0.047      7.872      2.708
F       0.077      7.828      5.300
K       0.155      7.756      7.771
F       2.641      0.111      0.106
K       2.645      0.025      2.715
F       2.649      0.050      5.262
K       2.652      0.064      7.872
K       2.644      2.720      0.028
F       2.649      2.651      2.651
K       2.653      2.664      5.285
F       2.653      2.677      7.899
F       2.642      5.269      0.053
K       2.643      5.288      2.667
F       2.648      5.301      5.304
K       2.649      5.225      7.929
K       2.645      7.882      0.079
F       2.646      7.901      2.691
K       2.648      7.929      5.239
F       2.648      7.835      7.849
K       5.134      0.188      0.180
F       5.216      0.120      2.651
K       5.247      0.077      5.243
F       5.140      0.229      7.707
F       5.215      2.659      0.117
K       5.309      2.701      2.699
F       5.271      2.669      5.277
K       5.250      2.692      7.871
K       5.239      5.252      0.079
F       5.262      5.278      2.672
K       5.302      5.247      5.250
F       5.220      5.285      7.832
F       5.133      7.716      0.241
K       5.245      7.870      2.705
F       5.219      7.829      5.299
K       5.140      7.756      7.770


**(SrO)9 clusters by shape (±1.7 kJ/mol)**

shape: stack of 3 rings of 6 atoms, block of 2 × 3 × 3 atoms
neighbours per atom: 3.3, 3.7
length × width × height (Å): 4.9 × 4.8 × 4.3, 5.0 × 5.0 × 2.5
energy above the lowest of the shapes tried (kJ/mol): 43, 0

Lowest (Å):
Sr (0.15, 0.27, 0.29); O (0.20, 0.20, 2.66); Sr (0.17, 0.26, 5.03); O (0.17, 2.64, 0.23); Sr (0.12, 2.64, 2.66); O (0.20, 2.64, 5.10); Sr (0.13, 5.01, 0.29); O (0.17, 5.07, 2.67); Sr (0.15, 5.01, 5.04); O (2.36, 0.31, 0.31); Sr (2.67, 0.16, 2.65); O (2.38, 0.30, 5.00); Sr (2.65, 2.65, 0.16); O (2.64, 2.65, 2.65); Sr (2.67, 2.65, 5.14); O (2.34, 4.99, 0.31); Sr (2.65, 5.14, 2.66); O (2.36, 4.99, 5.00)


**(ZnSe)2 clusters by shape (±1.7 kJ/mol)**

shape      neighbours per atom  length × width × height (Å)  energy above the lowest (kJ/mol)
chain      1.5                  5.1 × 2.1 × 0.0              130
flat ring  2.0                  3.4 × 2.1 × 0.0              0

Lowest (Å):
Zn (-0.05, 0.36, 0.37); Se (-0.05, -0.16, 2.65); Se (-0.02, 2.63, -0.18); Zn (-0.03, 2.10, 2.09)